Calculated acidities (gas phase, 298.15 K, from a machine-learned potential, ±2 kJ/mol):

O=C(O)Cc1ccnc(-c2cccs2)n1

ion formed: atom | deprotonation enthalpy (kJ/mol)
O=C(O)[CH-]c1ccnc(-c2cccs2)n1: C | 1383.9
O=C([O-])Cc1ccnc(-c2cccs2)n1: O | 1400.4

O=C(O)Cc1ccncn1

O=C(O)[CH-]c1ccncn1: C | 1389.4
O=C([O-])Cc1ccncn1: O | 1403.8

O=C(O)c1ccnc(C2CC2)n1

O=C([O-])c1ccnc(C2CC2)n1: O | 1413.8

O=C(O)c1ccnc(CCO)n1

O=C([O-])c1ccnc(CCO)n1: O | 1388.8
O=C(O)c1ccnc(CC[O-])n1: O | 1526.2

O=C(O)c1nccc(Br)n1

O=C([O-])c1nccc(Br)n1: O | 1415.2

O=C(O)c1nccc(Cc2ccccc2)n1

O=C([O-])c1nccc(Cc2ccccc2)n1: O | 1422.9